Computed positions (pm), a relaxed molecule. Atoms in the order of the SMILES, hydrogens last

**C#CC/C=C\C=N\C1CC1**

atom x y z
C1 480.2 -2.6 -130.2
C2 362.9 -4.3 -157.7
C3 220.2 -9.9 -189.8
C4 155.3 -132.5 -131.7
C5 47.1 -136.1 -52.7
C6 -28.4 -21.0 -5.4
N7 -131.8 -37.9 67.8
C8 -200.5 78.5 111.1
C9 -349.8 66.1 125.1
C10 -263.7 71.2 247.5
H11 583.5 0.0 -106.0
H12 209.2 -11.8 -298.5
H13 172.1 81.3 -155.1
H14 202.7 -226.3 -158.0
H15 9.6 -231.7 -18.7
H16 5.0 79.4 -33.2
H17 -160.7 174.4 79.1
H18 -409.2 152.7 100.4
H19 -391.9 -29.4 97.7
H20 -263.7 161.2 307.0
H21 -248.3 -21.0 301.3